Calculated bonds broken and formed (gas phase, 298.15 K, bond dissociation enthalpies in kcal/mol, from a machine-learned potential, ±0.5 kcal/mol)

OCC=COO + hydrogen bromide (Br) → OCBr + C=COO: ΔH 4.4 kcal/mol
  broken: C-C in OCC=COO 100.1, Br-H in hydrogen bromide (Br) 87.2
  formed: C-Br in OCBr 68.7, C-H in C=COO 114.2

COOC=CCCN + hydrogen ([H][H]) → methane (C) + NCCC=COO: ΔH -18.1 kcal/mol
  broken: C-O in COOC=CCCN 67.8, H-H in hydrogen ([H][H]) 104.1
  formed: C-H in methane (C) 104.7, O-H in NCCC=COO 85.3

CC(=O)NC=CCO + hydrogen sulfide (S) → CC(=O)NC=CCS + water (O): ΔH -7.5 kcal/mol
  broken: C-O in CC(=O)NC=CCO 78.5, S-H in hydrogen sulfide (S) 90.9
  formed: C-S in CC(=O)NC=CCS 58.3, O-H in water (O) 118.6

O=[N+]([O-])CCCBr + methane (C) → CC[N+](=O)[O-] + bromoethane (CCBr): ΔH 2.1 kcal/mol
  broken: C-C in O=[N+]([O-])CCCBr 88.1, C-H in methane (C) 104.7
  formed: C-C in CC[N+](=O)[O-] 91.1, C-H in bromoethane (CCBr) 99.6

NCCOCN + chlorine (ClCl) → NCOCC(N)Cl + hydrogen chloride (Cl): ΔH -33.2 kcal/mol
  broken: C-H in NCCOCN 92.2, Cl-Cl in chlorine (ClCl) 57.8
  formed: C-Cl in NCOCC(N)Cl 80.2, H-Cl in hydrogen chloride (Cl) 103.0